# Reaction thermochemistry (calculated, isolated molecules, 298.15 K, ±0.6 kcal/mol)

reaction: type, ΔH (kcal/mol)
C=C(C)COC(C)=S + Br -> CC(=S)OCC(C)(C)Br: addition of hydrogen bromide to the C=C bond, -19.0
C=C(C)COC(C)=S + ClCl -> C=C(C)C(Cl)OC(C)=S + Cl: chlorination of a saturated carbon, -29.4
C=C(C)COC(C)=S + ClCl -> C=C(C)COC(=S)CCl + Cl: chlorination of a saturated carbon, -24.4
C=C(C)COC(C)=S + Cl -> CC(=S)OCC(C)CCl: addition of hydrogen chloride to the C=C bond, -14.1